**Computed electron affinities of radicals (gas phase, 298.15 K, ±2 kJ/mol)**

radical	anion	electron affinity (kJ/mol)
COC(=O)c1cccc(C[CH]S(C)(=O)=O)c1	COC(=O)c1cccc(C[CH-]S(C)(=O)=O)c1	217
[CH2]S(=O)(=O)CCc1cccc(C(=O)OC)c1	[CH2-]S(=O)(=O)CCc1cccc(C(=O)OC)c1	231
COC(=O)c1cccc(CC[S])c1	COC(=O)c1cccc(CC[S-])c1	221
COCCc1cccc(C([O])=O)c1	COCCc1cccc(C(=O)[O-])c1	350
COCCc1cccc(C[O])c1	COCCc1cccc(C[O-])c1	213
COCCc1cccc([O])c1	COCCc1cccc([O-])c1	223
[CH2]C(=O)Oc1cccc(CCOC)c1	[CH2-]C(=O)Oc1cccc(CCOC)c1	215
[CH2]S(=O)(=O)c1cccc(CCOC)c1	[CH2-]S(=O)(=O)c1cccc(CCOC)c1	230